**Calculated conformers of C(=N\c1n[nH]cc1OCN1CCCC1)/c1ncc[nH]1 (gas phase, atoms numbered as in the SMILES, hydrogens last, from a machine-learned potential, ±0.004 eV)**

| conformer | shape | energy above the lowest (eV) |
| --- | --- | --- |
| 1 | C1-N2-C3-N4 -1°; C6-C7-O8-C9 -1°; C7-O8-C9-N10 178°; O8-C9-N10-C11 62°; N2-C1-C15-N16 180° | 0.000 |
| 2 | C1-N2-C3-N4 9°; C6-C7-O8-C9 147°; C7-O8-C9-N10 -155°; O8-C9-N10-C11 62°; N2-C1-C15-N16 -180° | 0.023 |
| 3 | C1-N2-C3-N4 -13°; C6-C7-O8-C9 17°; C7-O8-C9-N10 -71°; O8-C9-N10-C11 -65°; N2-C1-C15-N16 179° | 0.026 |
| 4 | C1-N2-C3-N4 -13°; C6-C7-O8-C9 1°; C7-O8-C9-N10 178°; O8-C9-N10-C11 -60°; N2-C1-C15-N16 179° | 0.026 |
| 5 | C1-N2-C3-N4 -10°; C6-C7-O8-C9 -158°; C7-O8-C9-N10 165°; O8-C9-N10-C11 -65°; N2-C1-C15-N16 179° | 0.041 |